## Computed geometry (isolated molecules, Å, at the energy minimum)

### C[C@@H]1C[C@@H]1C=O, C5H8O

Rotational constants (GHz): 5.410, 3.282, 2.585

14
C[C@@H]1C[C@@H]1C=O
C -0.6949 -1.1104 0.9619
C 0.1557 1.2940 0.4428
H -1.0332 -1.0769 1.9971
H 0.7807 2.0616 0.8718
C -0.0405 0.0265 -1.7863
H -0.3711 -2.1280 0.7454
C 0.7760 0.4200 -0.6230
H 1.8297 0.5383 -0.8295
H 0.5265 -0.3602 -2.6507
H -0.8751 1.5624 0.2596
O -1.2495 0.0919 -1.8365
C 0.4275 -0.1300 0.7635
H -1.5390 -0.8752 0.3184
H 1.3073 -0.3141 1.3655

### C[C@@H]1C[C@H]1C=O, C5H8O

Rotational constants (GHz): 8.311, 2.282, 2.188

14
C[C@@H]1C[C@H]1C=O
C 0.7996 0.9436 0.1050
C -0.2763 0.1745 -0.5623
H -1.2432 0.6593 -0.5814
C 0.1594 -0.2253 0.8363
C 0.0429 -0.7464 -1.7057
H 0.0836 -0.1976 -2.6461
H 0.7359 -1.1340 0.9338
H 0.5564 1.9185 0.4994
H -0.7675 -0.6192 2.7872
O -1.4577 1.0821 1.9760
H 1.0114 -1.2237 -1.5552
H -0.7082 -1.5292 -1.8020
H 1.8145 0.7992 -0.2344
C -0.7509 0.0983 1.9494

### C[C@@H]1C[C@@H]2SCCC[C@@H]2N[C@@]1(C)C(=O)C/C=N/c1cccs1, C17H24N2OS2

Rotational constants (GHz): 0.558, 0.089, 0.084

46
C[C@@H]1C[C@@H]2SCCC[C@@H]2N[C@@]1(C)C(=O)C/C=N/c1cccs1
C -2.4805 1.8529 -0.7560
C -1.2389 2.6449 -1.1394
H -3.2087 -0.6133 1.5756
H -3.2551 2.5383 -0.4088
H -4.1526 0.8172 1.1733
O -0.7175 -0.4653 2.2953
H 6.5727 -3.0855 4.3403
H 0.8050 2.3031 -1.6546
C 3.5611 -2.4394 3.0351
H -2.5810 2.4867 -3.8558
H -2.1619 -0.7677 -1.7898
H -0.5313 1.7220 -5.0550
H -0.6345 -1.6176 -1.5512
H 0.5064 0.4631 -3.2104
H -2.0266 -1.9498 -0.5067
H 0.9874 -2.2639 3.0501
H -3.8803 -0.4154 -0.0506
C -3.4201 0.1079 0.7882
H 5.4197 -2.6508 1.9933
H 4.8198 -2.9624 6.2856
H -1.2335 0.5168 -3.0264
C -2.1613 0.8506 0.3551
H -1.7932 1.4177 1.2149
N 2.7429 -2.1993 1.9368
C 0.6014 -1.8806 0.9023
C -0.4150 -0.7823 1.1669
H -0.8828 3.1645 -0.2443
H 1.2038 -1.6369 0.0300
C 5.5207 -2.8909 4.2033
C -1.6661 3.0821 -3.8471
C 4.6282 -2.8351 5.2337
S 3.0335 -2.5052 4.6945
C -0.1143 1.7139 -1.6064
H -2.8913 1.3393 -1.6301
H 0.4473 2.8229 -4.0884
H -1.7591 3.8430 -4.6210
C -1.4840 -1.1696 -1.0411
H 0.0302 -2.7857 0.6675
C -1.0114 -0.0813 -0.0676
H 0.6122 1.1135 0.1701
C 4.9091 -2.6583 2.9433
C -0.3318 1.1280 -2.9995
N 0.1509 0.6597 -0.6125
C -0.4499 2.2004 -4.0763
S -1.5471 4.0049 -2.2989
C 1.4775 -2.1375 2.0824

### C[C@@H]1C[C@@H]2SCCC[C@@H]2N[C@]1(C)C(=O)C/C=N/c1cccs1, C17H24N2OS2

Rotational constants (GHz): 0.291, 0.217, 0.148

46
C[C@@H]1C[C@@H]2SCCC[C@@H]2N[C@]1(C)C(=O)C/C=N/c1cccs1
C 0.1753 -4.5219 2.9507
H -2.7641 -2.3769 0.6884
H 2.7424 3.3638 -0.2302
H -2.4751 2.3713 -2.1010
S -1.1858 -3.9781 2.0595
C 0.5932 1.8716 -0.4056
H 4.2625 1.9616 0.9018
H 1.9138 -3.6397 3.8674
H 2.3786 1.0406 -1.3248
O -3.2047 -0.5523 -2.0628
N -1.2992 -1.2308 1.6147
H 3.3225 1.9721 2.3908
H -0.7556 0.7087 0.5158
C -0.6439 -2.3254 2.1636
C 0.5339 -2.2365 2.8555
C -3.0285 -0.2140 0.2746
C -2.3495 -1.3885 0.9066
C 0.9408 -0.5383 -1.0886
H 0.3379 3.7090 0.6527
H 0.6259 2.4737 -1.3175
C -1.2468 0.6932 -1.4805
H -0.8342 2.3941 -2.7580
S 2.4953 0.3191 0.9456
H -2.0275 1.2619 -3.4089
H 0.6278 2.3236 1.6949
C -1.6750 1.7514 -2.5032
H 1.0314 -1.2908 3.0029
N -0.7655 1.3646 -0.2633
H -1.0246 -2.1918 -2.0965
H 0.2353 -1.9613 -3.3058
H 0.4890 -1.0683 -0.2451
C 1.0042 -3.4979 3.3055
H 2.6207 3.9813 1.4017
H 0.2852 -5.5711 3.1666
C 3.2513 1.9323 1.3043
C -2.5434 -0.0770 -1.1679
H 0.3395 0.4153 -2.8900
C 0.9261 2.7981 0.7571
C 1.6304 0.7309 -0.5913
H -1.3791 -1.2811 -3.5574
C -0.1324 -0.2109 -2.1241
H 1.6799 -1.2124 -1.5229
H -4.1004 -0.3883 0.2188
H -2.8142 0.6892 0.8395
C 2.4178 3.1078 0.7814
C -0.6115 -1.4817 -2.8146

### C[C@@H]1C[C@@H]2SCCC[C@H]2N[C@]1(C)C(=O)C/C=N/c1cccs1, C17H24N2OS2

Rotational constants (GHz): 0.348, 0.200, 0.147

46
C[C@@H]1C[C@@H]2SCCC[C@H]2N[C@]1(C)C(=O)C/C=N/c1cccs1
C -2.4504 -1.2054 -1.0711
H -0.5221 3.7650 0.6068
H 2.0207 -1.7275 -3.2430
H -2.9023 3.9212 1.2283
C 3.0554 -3.3522 -2.1264
C -2.3150 0.2648 -0.6606
C 0.5297 0.4841 0.3268
H -1.0652 -2.6130 -0.0328
H 0.9172 2.0961 1.6849
S 1.1059 -3.9978 -0.5924
H -3.9419 0.2217 1.4711
C -0.6210 2.7164 0.3188
C 3.0239 0.1560 -0.0301
H 1.9371 -0.1664 1.7997
H 0.3683 0.3689 -0.7519
H -3.8915 2.4932 1.4878
C -1.7878 2.0911 1.0813
C -3.0702 2.8963 0.8962
H 3.5410 1.8079 1.2672
C 0.8581 -2.6994 -1.7295
C 2.7216 -4.2204 -1.1286
H -2.7278 0.2536 2.7505
H 4.2294 1.9293 -0.3513
S 2.0151 2.7134 -0.3423
H -2.8463 -1.1522 1.6885
H 4.0243 -3.3397 -2.6002
C 3.3466 1.6230 0.2084
H -0.8205 2.6899 -0.7539
C 0.6727 1.9768 0.6217
C -2.9238 -0.0671 1.7261
H -0.4418 -0.1682 2.0056
H -3.2443 -1.6586 -0.4764
H -1.5270 2.1310 2.1475
C -1.9002 0.5783 0.7896
N -0.6235 -0.1075 1.0087
C 1.7765 -0.2939 0.7216
H 3.8735 -0.4550 0.2840
H -2.7520 -1.1892 -2.1154
H 1.6004 -1.3558 0.5477
H -3.3723 2.9211 -0.1470
O -2.5640 1.1288 -1.4670
H 3.3283 -4.9949 -0.6908
H 2.8812 -0.0129 -1.0990
N -0.3085 -1.9567 -1.8505
C 1.9844 -2.4873 -2.4778
C -1.1921 -2.0067 -0.9306

### C=Cc1c[nH]c2cc(N)ccc12, C10H10N2

Rotational constants (GHz): 1.987, 0.676, 0.505

22
C=Cc1c[nH]c2cc(N)ccc12
H -0.7385 -4.2881 0.0391
C 0.5243 -0.2124 1.0664
H -1.0066 1.7984 -2.5690
C -0.8867 -1.8191 -0.6445
C -0.0064 0.3561 -0.1103
C 0.3630 1.7546 -0.1091
C 0.3714 -1.5554 1.4068
C -0.5783 2.7239 -2.2177
H 1.5330 2.8616 1.4098
H 0.7880 -1.9572 2.3217
H 0.4949 3.7829 -0.7836
H -1.4488 -2.4673 -1.3042
N 1.1813 0.7813 1.7499
H 0.1032 -4.1182 1.4537
C 0.0931 2.8142 -1.0628
H 1.6556 0.6687 2.6246
H -0.7091 3.5953 -2.8417
C 1.0816 1.9558 1.0428
H -1.1579 -0.1156 -1.8863
C -0.7250 -0.4864 -0.9704
C -0.3430 -2.3642 0.5362
N -0.5891 -3.7087 0.8486